Electron affinities of radicals, calculated (isolated molecules, 298.15 K, from a machine-learned potential, ±3 kJ/mol)

radical: anion; electron affinity (kJ/mol)
- COC(SC)(C(C)=O)C(=O)c1cnc(C=N[O])nn1: COC(SC)(C(C)=O)C(=O)c1cnc(C=N[O-])nn1; 273
- COc1ccc(C([CH]C=O)CC2CCC2)cc1: COc1ccc(C([CH-]C=O)CC2CCC2)cc1; 189
- CN(C)N1CCC(F)[CH]C1=O: CN(C)N1CCC(F)[CH-]C1=O; 208